A relaxed molecule: computed positions (bohr); atoms in no particular order

18
C5H9ClO2S
H -0.659 3.990 -4.999
H -0.107 0.078 6.485
H -2.252 -1.274 -0.357
C 0.390 0.704 -2.845
H -1.008 4.389 -1.699
C -0.349 -0.940 4.719
C 1.332 -3.126 -0.259
H 0.929 -2.547 4.636
O 3.160 1.699 2.298
S 0.388 1.279 2.267
C -0.257 -0.772 -0.455
C -1.188 3.058 -3.252
H 2.372 1.278 -2.749
H -2.303 -1.547 4.509
Cl -4.474 2.317 -3.510
H 0.176 -0.544 -4.472
H 3.327 -2.914 -0.813
O 0.521 -5.122 0.493

Bonds of each atom but hydrogen, with their lengths:
C4: C11 2.883, C12 2.863, H13 2.066, H16 2.062
C6: H2 2.053, H8 2.055, S10 3.388, H14 2.057
C7: C11 2.847, H17 2.081, O18 2.282
O9: S10 2.804
S10: C6 3.388, O9 2.804, C11 3.469
C11: H3 2.060, C4 2.883, C7 2.847, S10 3.469
C12: H1 2.050, C4 2.863, H5 2.053, Cl15 3.378
Cl15: C12 3.378
O18: C7 2.282

Double bonds: C7=O18, O9=S10

SMILES: C[S@@](=O)[C@H](C=O)CCCl

Atoms in the order of the SMILES: C6, S10, O9, C11, C7, O18, C4, C12, Cl15